**Geometry, computed (gas phase, Å, at the energy minimum)**

39
C15H15N7S2
C -0.577 0.447 -2.015
H -0.611 2.220 4.422
C -1.793 -1.365 -0.699
C 2.345 -2.211 0.241
N 0.656 0.179 -1.277
C 1.513 -0.795 -1.819
H -0.347 0.807 -3.019
H -1.111 1.235 -1.484
H 1.779 3.862 1.543
C 1.198 1.135 -0.452
C -1.729 0.208 1.368
H -0.991 -1.555 -2.692
C -2.335 -0.342 0.251
C -1.465 -0.786 -2.081
H 2.823 -2.210 -4.164
H 3.051 -3.030 0.340
N 1.698 -0.862 -3.136
H -2.497 -2.189 -0.819
C -0.087 0.621 3.048
N 2.858 -2.515 -2.150
H 2.684 -1.360 0.828
N -2.104 1.978 3.065
N 2.647 2.053 0.961
S -3.837 0.426 -0.027
H 1.382 -2.543 0.633
H -2.387 -0.498 -2.590
H -0.888 -1.787 -0.260
C -0.940 1.654 3.558
H -4.466 2.190 1.538
H 0.159 -0.881 1.557
C 1.724 2.960 0.956
N 2.499 -1.903 -3.266
C -0.473 -0.106 1.965
C 2.231 -1.832 -1.191
H 0.863 0.441 3.530
S 0.379 2.619 -0.070
N 2.352 0.995 0.142
C -3.697 1.478 1.298
C -2.509 1.260 1.966

Structure: Cc1n[nH]nc1N(CCCc1scc2ncccc12)c1nncs1

23
C8H11NO3
C 0.205 1.192 1.624
H 0.680 -1.738 -2.759
C -1.235 0.101 3.204
O 0.608 1.396 -2.579
C 0.550 0.024 -0.630
C 0.812 0.302 -2.102
O -1.975 -0.790 3.545
O 0.561 1.984 2.469
H 1.296 -0.593 -3.981
H -2.170 -1.088 1.171
H -1.569 0.332 -0.748
C -0.887 -0.470 -0.457
H 1.229 -0.767 -0.297
H -0.559 -1.775 1.220
H -1.096 -1.330 -1.093
N -0.727 0.190 1.913
C 1.300 -0.857 -2.929
H 2.313 -1.115 -2.618
C -1.121 -0.869 0.982
H 0.190 2.096 -0.276
H -0.897 0.910 3.852
H 1.766 1.588 0.281
C 0.725 1.277 0.209

Structure: CC(=O)[C@@H]1CCN(C=O)C(=O)C1

17
C5H10O2
H -1.250 -1.787 -0.126
H -1.787 0.041 2.329
H -0.501 1.128 0.536
C -1.657 -0.913 1.834
H 1.259 2.190 -1.021
H -1.214 0.545 -0.974
O -0.297 -1.340 1.702
H 2.327 1.124 -1.937
C -1.022 -0.945 0.520
H 0.889 -0.816 -1.338
H 0.655 1.361 -2.468
H 1.446 -0.539 1.014
C 1.304 1.267 -1.598
C -0.523 0.292 -0.167
O 1.835 -0.010 0.310
H -2.345 -1.698 2.119
C 0.880 0.101 -0.734

Structure: C[C@@H](O)C[C@@H]1CO1

17
C5H10O2
O 0.657 1.607 1.387
H 1.325 1.742 -0.629
H -2.269 -0.881 -1.838
H 0.925 -1.458 -0.035
C 1.671 1.530 0.374
H -1.126 1.324 0.608
H -0.184 0.365 -1.353
C -0.713 -0.166 -0.551
H -0.869 -1.961 -1.737
O -1.639 0.708 0.072
H 2.616 1.978 0.653
H -0.248 -1.203 1.251
C 0.302 -0.702 0.450
H 1.865 -0.055 1.847
H -2.019 -1.860 -0.390
C -1.514 -1.290 -1.170
C 1.219 0.322 1.062

Structure: C[C@@H](O)C[C@H]1CO1

17
C3H9NO2S2
O 0.086 -1.107 -1.297
S 0.344 1.141 1.215
H 1.657 -1.338 0.080
H -2.533 -1.779 -0.433
S -1.021 -0.200 -1.155
H -1.593 -1.115 0.939
H -2.935 -0.166 0.215
N 2.259 -0.890 0.758
H 0.265 1.719 -1.134
C 2.034 0.520 0.784
H -1.280 1.969 -0.306
C -0.423 1.303 -0.396
H 2.099 -1.306 1.664
C -2.136 -0.878 0.030
H 2.276 0.956 -0.183
O -1.767 0.189 -2.316
H 2.669 0.982 1.537

Structure: CS(=O)(=O)CSCN